Calculated bonds broken and formed (isolated molecules, 298.15 K, bond dissociation enthalpies in kcal/mol, from a machine-learned potential, ±0.6 kcal/mol)

CCc1nc2ccc(C(=O)O)cc2[nH]1 + BrBr (bromine) -> O=C(O)Br + CCc1nc2ccc(Br)cc2[nH]1; broken C-C in CCc1nc2ccc(C(=O)O)cc2[nH]1 108.1, Br-Br in BrBr (bromine) 46.0; formed C-Br in O=C(O)Br 68.8, C-Br in CCc1nc2ccc(Br)cc2[nH]1 82.1; ΔH 154.1 - 150.9 = 3.2 kcal/mol